**Bonds broken and formed (computed, gas phase, 298.15 K, bond dissociation enthalpies in kJ/mol, ±2 kJ/mol)**

CC(=O)NC=NCN + C (methane) -> CNC(C)=O (N-methylacetamide) + C=NCN; broken N-C in CC(=O)NC=NCN 432, C-H in C (methane) 438; formed N-C in CNC(C)=O (N-methylacetamide) 394, C-H in C=NCN 405; ΔH 870 - 799 = 71 kJ/mol